Tautomers, computed (isolated molecules, 298.15 K, from a machine-learned potential, ±0.02 eV):

tautomer A: tautomer B; ΔH (A to B) (eV); ΔG (A to B) (eV)
COC(O)=C1C=C1: COC(=O)C1C=C1; -1.747; -1.724
COC(O)=C1C=C1C(F)(F)F: COC(=O)C1C=C1C(F)(F)F; -1.727; -1.700
COC(=O)C1=CC1C(=N)O: COC(=O)C1C=C1C(N)=O; -0.628; -0.622
COC(O)=C1C=C1C(=N)O: COC(=O)C1C=C1C(N)=O; -2.206; -2.171
COC(=O)C1=CC1C(N)=O: COC(=O)C1C=C1C(N)=O; -0.124; -0.097
COC(O)=C1C=C1C(N)=O: COC(=O)C1C=C1C(N)=O; -1.683; -1.640
C=C(O)C=C1CC1C(=O)OC: COC(=O)C1C=C1CC(C)=O; 0.131; 0.091
COC(O)=C1C=C1C=C(C)O: COC(=O)C1C=C1CC(C)=O; -1.587; -1.623
COC(=O)C1CC1=CC(C)=O: COC(=O)C1C=C1CC(C)=O; 0.614; 0.586
COC(=O)C1=C(C=C(C)O)C1: COC(=O)C1C=C1CC(C)=O; -0.061; -0.091